**Reaction thermochemistry (computed, isolated molecules, 298.15 K, ±3 kJ/mol)**

reaction: reaction enthalpy (kJ/mol)
NCc1ncccc1C1CC1 + chlorine (ClCl) → NCc1ncc(Cl)cc1C1CC1 + hydrogen chloride (Cl): -120
NCc1ncccc1C1CC1 + nitric acid (O[N+](=O)[O-]) → NCc1nccc([N+](=O)[O-])c1C1CC1 + water (O): -108
NCc1ncccc1C1CC1 + methane (C) → methylamine (CN) + Cc1ncccc1C1CC1: 17
NCc1ncccc1C1CC1 + chlorine (ClCl) → NC(Cl)c1ncccc1C1CC1 + hydrogen chloride (Cl): -148
NCc1ncccc1CC(=O)O + chlorine (ClCl) → NC(Cl)c1ncccc1CC(=O)O + hydrogen chloride (Cl): -125
NCc1ncccc1CC(=O)O + chlorine (ClCl) → NCc1ncccc1C(Cl)C(=O)O + hydrogen chloride (Cl): -95
NCc1ncccc1CC(=O)O → Cc1cccnc1CN + carbon dioxide (O=C=O): -20
NCc1ncccc1CC(=O)O + chlorine (ClCl) → NCc1ncc(Cl)cc1CC(=O)O + hydrogen chloride (Cl): -118
3-(4-aminophenyl)pyridine (Nc1ccc(-c2cccnc2)cc1) + nitric acid (O[N+](=O)[O-]) → Nc1ccc(-c2cncc([N+](=O)[O-])c2)cc1 + water (O): -121
3-(4-aminophenyl)pyridine (Nc1ccc(-c2cccnc2)cc1) + chlorine (ClCl) → Nc1ccc(-c2ccc(Cl)nc2)cc1 + hydrogen chloride (Cl): -129
3-(4-aminophenyl)pyridine (Nc1ccc(-c2cccnc2)cc1) + chlorine (ClCl) → Nc1ccc(-c2cccnc2)cc1Cl + hydrogen chloride (Cl): -127
3-(4-aminophenyl)pyridine (Nc1ccc(-c2cccnc2)cc1) + nitric acid (O[N+](=O)[O-]) → Nc1ccc(-c2ccc([N+](=O)[O-])nc2)cc1 + water (O): -124